# Bond lengths and angles (computed, isolated molecules, atoms numbered as in the SMILES, hydrogens last)

## C[C@H](O)/C=C/c1ccc(F)cc1

bond	length (Å)
C1-C2	1.514
C2-O3	1.429
C2-C4	1.496
C4=C5	1.338
C5-C6	1.467
C6:C7	1.397
C7:C8	1.390
C8:C9	1.381
C9-F10	1.343
C9:C11	1.385
C11:C12	1.386
C12:C6	1.400

angle	value (degrees)
C1-C2-O3	106.1
C1-C2-C4	112.2
O3-C2-C4	110.3
C2-C4-C5	123.4
C4-C5-C6	126.9
C5-C6-C7	118.9
C5-C6-C12	122.9
C7-C6-C12	118.2
C6-C7-C8	121.5
C7-C8-C9	118.3
C8-C9-F10	119.1
C8-C9-C11	122.1
F10-C9-C11	118.8
C9-C11-C12	118.7

## CC(=O)C(=O)Cc1ccncc1

bond	length (Å)
C1-C2	1.496
C2=O3	1.210
C2-C4	1.539
C4=O5	1.209
C4-C6	1.511
C6-C7	1.509
C7:C8	1.390
C8:C9	1.390
C9:N10	1.335
N10:C11	1.336
C11:C12	1.389
C12:C7	1.392

angle	value (degrees)
C1-C2-O3	124.5
C1-C2-C4	116.4
O3-C2-C4	119.1
C2-C4-O5	119.6
C2-C4-C6	116.6
O5-C4-C6	123.7
C4-C6-C7	109.0
C6-C7-C8	121.8
C6-C7-C12	120.5
C8-C7-C12	117.6
C7-C8-C9	118.9
C8-C9-N10	123.9
C9-N10-C11	116.7
N10-C11-C12	123.8

## C=C[C@H](N/C=C/O)C(=O)OC

bond	length (Å)
C1=C2	1.329
C2-C3	1.512
C3-N4	1.436
N4-C5	1.394
C5=C6	1.335
C6-O7	1.383
C3-C8	1.520
C8=O9	1.204
C8-O10	1.335
O10-C11	1.434

angle	value (degrees)
C1-C2-C3	123.4
C2-C3-N4	113.9
C2-C3-C8	110.3
N4-C3-C8	108.3
C3-N4-C5	118.8
N4-C5-C6	126.0
C5-C6-O7	119.4
C3-C8-O9	124.5
C3-C8-O10	111.4
O9-C8-O10	124.1
C8-O10-C11	114.5

## CN[C@](N)(CO)OC(=O)n1cnnc1O

bond	length (Å)
C1-N2	1.458
N2-C3	1.403
C3-N4	1.417
C3-C5	1.525
C5-O6	1.411
C3-O7	1.547
O7-C8	1.311
C8=O9	1.214
C8-N10	1.393
N10:C11	1.386
C11:N12	1.291
N12:N13	1.402
N13:C14	1.293
C14-O15	1.321
C14:N10	1.389

angle	value (degrees)
C1-N2-C3	117.2
N2-C3-N4	110.5
N2-C3-C5	113.2
N2-C3-O7	113.3
N4-C3-C5	114.4
N4-C3-O7	105.5
C5-C3-O7	99.4
C3-C5-O6	111.0
C3-O7-C8	117.7
O7-C8-O9	127.8
O7-C8-N10	111.5
O9-C8-N10	120.7
C8-N10-C11	130.9
C8-N10-C14	125.8

## O=C(O)CC(=O)C(=O)C1CCC1

bond	length (Å)
O1=C2	1.204
C2-O3	1.341
C2-C4	1.504
C4-C5	1.510
C5=O6	1.207
C5-C7	1.535
C7=O8	1.212
C7-C9	1.489
C9-C10	1.559
C10-C11	1.545
C11-C12	1.545
C12-C9	1.537

angle	value (degrees)
O1-C2-O3	123.4
O1-C2-C4	124.5
O3-C2-C4	112.1
C2-C4-C5	109.7
C4-C5-O6	123.6
C4-C5-C7	115.5
O6-C5-C7	120.8
C5-C7-O8	118.2
C5-C7-C9	116.5
O8-C7-C9	125.3
C7-C9-C10	115.0
C7-C9-C12	118.3
C10-C9-C12	88.7
C9-C10-C11	87.7